# Computed geometry (isolated molecules, Å, at the energy minimum)

48
C14H25N4O4P
C -0.247 2.632 0.576
C 2.911 2.638 1.029
H 2.768 4.760 0.674
C -0.385 1.779 1.676
H 3.986 2.597 0.853
H -0.649 -4.844 -2.812
H -1.577 -2.688 1.368
H -2.413 -4.631 -2.905
N -0.063 -3.978 0.704
N -1.202 0.131 0.334
C -0.899 4.987 0.978
C -0.789 -1.986 -2.859
C 0.264 4.040 0.716
H 0.228 6.317 1.767
H 0.993 -5.120 2.092
C 1.184 -4.544 1.188
H 1.928 -3.767 1.425
N -0.861 0.548 1.551
H 0.752 4.329 -0.220
C 0.165 -3.216 -0.516
H 0.063 -2.480 -3.327
H 0.019 -2.311 2.022
P -1.430 -2.981 -1.416
H -1.623 -1.910 -3.559
O 1.150 4.178 1.808
C -1.073 0.972 -0.687
H 3.069 4.323 2.360
H 2.663 1.912 1.802
H -0.097 2.089 2.669
N -0.614 2.227 -0.631
O -2.759 -0.129 -2.030
C 2.527 4.038 1.461
H -1.688 -5.367 -1.470
H -1.414 4.666 1.890
H 2.415 2.345 0.105
C -0.653 -3.132 1.732
C -1.457 0.394 -2.027
H 1.607 -5.208 0.436
H 0.621 -2.233 -0.317
H -1.600 4.942 0.147
H -1.428 1.196 -2.763
O 0.797 -0.283 -2.342
C -0.365 -0.618 -2.422
H -0.873 -3.734 2.612
C -1.549 -4.611 -2.242
H -2.804 -0.814 -1.348
O -0.448 6.315 1.084
H 0.850 -3.772 -1.162
SMILES: CCO[C@H](CO)c1cnnc([C@H](O)C(=O)C[P@@](C)CN(C)C)n1

48
C14H25N4O4P
H -0.229 -1.309 0.984
O 4.068 -0.885 0.188
C -4.949 1.571 0.119
C -2.314 1.248 1.396
H -5.343 1.169 1.053
C 4.661 -1.709 1.187
C 2.731 -1.226 -0.103
H -1.467 1.859 1.719
H 3.238 1.418 0.668
N 1.662 2.383 -0.224
H 5.734 -1.645 1.020
H -3.574 -0.651 -0.075
H -0.981 -0.773 2.503
H 2.235 -1.655 0.778
C -0.659 -0.451 1.501
C -2.761 -0.980 0.560
C 1.995 0.041 -0.457
H 3.234 -1.275 2.757
H 0.794 -2.102 -1.643
H -1.613 3.094 -1.021
H -2.287 -1.838 0.085
O 1.364 -2.820 -1.339
C -0.853 1.027 -2.497
N 0.941 -0.063 -1.248
N 0.607 2.275 -1.033
C -2.532 2.523 -1.151
C 4.310 -1.240 2.584
H -3.195 3.108 -1.795
H -3.169 -1.299 1.530
O -0.843 -0.161 -3.218
C 0.296 1.075 -1.513
H -4.865 0.781 -0.620
N -1.771 0.077 0.720
C 2.653 -2.263 -1.225
H -1.749 -0.500 -3.152
H 4.651 -0.218 2.736
H -0.711 1.889 -3.164
H -2.862 0.975 2.316
H 3.338 -3.075 -0.987
H 4.362 -2.750 1.038
C -2.250 1.243 -1.881
H -5.660 2.314 -0.242
H 0.108 0.314 1.619
H 2.984 -1.803 -2.160
P -3.382 2.454 0.494
H 4.787 -1.878 3.326
O -3.107 0.435 -2.175
C 2.367 1.293 0.045
SMILES: CCO[C@H](CO)c1cnnc([C@@H](O)C(=O)C[P@@](C)CN(C)C)n1

43
C14H21ClN4O2S
H -3.100 2.866 2.482
Cl -3.957 0.285 1.514
O -1.293 -0.485 -0.406
H 3.654 -2.201 -2.260
H -2.005 0.353 3.192
O -0.128 -1.048 1.443
H -3.018 -4.029 0.075
C -2.972 2.838 1.404
S -1.471 3.710 0.900
C 3.626 0.460 0.728
H 0.725 3.091 -0.603
H -0.017 -2.109 -0.569
C -2.709 1.429 0.927
C -0.896 -1.735 -1.083
H 3.314 -0.516 -3.874
H -0.414 0.640 3.174
C -0.392 2.224 0.986
H -3.829 3.283 0.905
C -1.311 1.047 1.421
N 2.531 -1.112 -3.638
C 2.716 -1.648 -2.294
C 2.696 -0.613 -1.195
H 1.917 -2.369 -2.108
C 2.546 1.327 0.713
H -0.287 1.759 -1.132
H 2.466 2.120 1.443
H -1.418 -3.626 0.701
H 1.716 -0.510 -3.630
C 0.374 2.092 -0.334
C 3.702 -0.533 -0.240
H -2.719 -2.385 -1.618
H -2.740 1.375 -0.156
H -0.655 -1.411 -2.090
C -2.302 -3.223 0.211
H 4.529 -1.229 -0.263
N -1.306 1.014 2.872
C 1.566 1.169 -0.270
N -1.917 -2.705 -1.095
N 1.647 0.222 -1.207
H -2.743 -2.467 0.866
H 0.311 2.381 1.802
H 4.398 0.559 1.478
C -0.838 -0.289 0.829
SMILES: CNCOC(=O)[C@]1(N)[C@@H](Cl)CS[C@@H]1Cc1cccc(CN)n1